Computed bonds broken and formed (gas phase, 298.15 K, bond dissociation enthalpies in kcal/mol, from a machine-learned potential, ±0.5 kcal/mol)

CCCC(=O)CC(C)C + OO -> O + CC(C)CC(=O)CCCO; broken H-C in CCCC(=O)CC(C)C 101.6, O-O in OO 50.1; formed H-O in O 118.6, C-O in CC(C)CC(=O)CCCO 95.5; ΔH 151.7 - 214.1 = -62.4 kcal/mol